Acidities of O=C(O)CC(O)C[N+](=O)[O-], calculated (isolated molecules, 298.15 K, from a machine-learned potential, ±0.02 eV)

ion formed: atom | deprotonation enthalpy (eV)
O=C([O-])CC(O)C[N+](=O)[O-]: O | 14.107
O=C(O)CC(O)[CH-][N+](=O)[O-]: C | 14.457
O=C(O)[CH-]C(O)C[N+](=O)[O-]: C | 15.113
O=C(O)CC([O-])C[N+](=O)[O-]: O | 15.346